Isomers, computed (gas phase, 298.15 K, from a machine-learned potential, ±1 kJ/mol)

C10H11N5S

isomer: relative enthalpy (kJ/mol)
- C/C(=C\c1ccc2nc(S)nnc2n1)CN: 3
- C/C(=C/c1ccc2nc(S)nnc2n1)CN: 0

C11H22N2O3

- CC(C)(C)[C@@H]1[C@@H](NO)CC[C@]1(C)/C(O)=N/O: 7
- CC(C)(C)[C@@H]1[C@@H](NO)CC[C@@]1(C)/C(O)=N/O: 0
- CC(C)(C)[C@@H]1[C@@H](NO)CC[C@@]1(C)/C(O)=N\O: 31
- CC(C)(C)[C@@H]1[C@@H](NO)CC[C@]1(C)/C(O)=N\O: 43

C10H10N2O2

- O=C1N[C@@H]([C@@H]2CO2)[C@@H]1c1ccncc1: 0
- O=C1N[C@@H]([C@H]2CO2)[C@@H]1c1ccncc1: 1
- O=C1N[C@@H]([C@H]2CO2)[C@H]1c1ccncc1: 1
- O=C1N[C@@H]([C@@H]2CO2)[C@H]1c1ccncc1: 0

C11H13N3

- C/N=C(/CCC#N)c1ccc(N)cc1: 0
- C/N=C(\CCC#N)c1ccc(N)cc1: 2